# Computed bonds broken and formed (isolated molecules, 298.15 K, bond dissociation enthalpies in kJ/mol, machine-learned potential, ±2 kJ/mol)

C1CC2CNCC2S1 + hydrogen chloride, Cl -> ClC1CC2CNCC2S1 + hydrogen, [H][H]; broken C-H in C1CC2CNCC2S1 384, Cl-H in hydrogen chloride, Cl 431; formed C-Cl in ClC1CC2CNCC2S1 322, H-H in hydrogen, [H][H] 435; ΔH 815 - 757 = 58 kJ/mol